Electron affinities of radicals, computed (isolated molecules, 298.15 K, machine-learned potential, ±0.02 eV)

| radical | anion | electron affinity (eV) |
| --- | --- | --- |
| [O]CCc1cnsn1 | [O-]CCc1cnsn1 | 2.462 |
| [CH2]S(=O)(=O)CNCF | [CH2-]S(=O)(=O)CNCF | 2.432 |
| CS(=O)(=O)[CH]NCF | CS(=O)(=O)[CH-]NCF | 1.830 |
| CS(=O)(=O)C[N]CF | CS(=O)(=O)C[N-]CF | 2.529 |
| CCc1ccc([O])o1 | CCc1ccc([O-])o1 | 1.637 |
| [C]#CC1CCOC1=O | [C-]#CC1CCOC1=O | 3.405 |
| C#C[C]1CCOC1=O | C#C[C-]1CCOC1=O | 2.069 |
| [O]Cc1nnc[nH]1 | [O-]Cc1nnc[nH]1 | 2.798 |
| OCC1=NN=C[N]1 | OCc1nnc[n-]1 | 3.579 |
| O=S(=O)([CH]Cl)NCF | O=S(=O)([CH-]Cl)NCF | 2.450 |
| O=S(=O)(CCl)[N]CF | O=S(=O)(CCl)[N-]CF | 3.884 |
| Cc1ccc(C[O])[nH]1 | Cc1ccc(C[O-])[nH]1 | 2.289 |
| CC1=CC=C(CO)[N]1 | Cc1ccc(CO)[n-]1 | 2.182 |
| [NH]C(=S)CC(F)F | [NH-]C(=S)CC(F)F | 3.195 |
| CCC1CCCC([NH])N1 | CCC1CCCC([NH-])N1 | 1.081 |
| CCC1CCCC(N)[N]1 | CCC1CCCC(N)[N-]1 | 1.119 |
| [CH2]C(=O)N=CC(F)(F)F | [CH2-]C(=O)N=CC(F)(F)F | 2.641 |